## Conformers, computed (gas phase, atoms numbered as in the SMILES, hydrogens last, from a machine-learned potential, ±0.4 kJ/mol)

### OB(O)[C@@H]1CC[C@H](F)C1

conformer,shape,ΔE (kJ/mol)
1,H10-O1-B2-O3 -1°; O1-B2-O3-H11 179°; O1-B2-C4-C5 -110°,0.0
2,H10-O1-B2-O3 -1°; O1-B2-O3-H11 178°; O1-B2-C4-C5 -91°,3.2
3,H10-O1-B2-O3 1°; O1-B2-O3-H11 179°; O1-B2-C4-C5 85°,11.8
4,H10-O1-B2-O3 3°; O1-B2-O3-H11 -4°; O1-B2-C4-C5 169°,20.3

### OB(O)[C@@H]1CC[C@H](OC(F)(F)F)C1

conformer,shape,ΔE (kJ/mol)
1,H14-O1-B2-O3 -2°; O1-B2-O3-H15 177°; O1-B2-C4-C5 -25°; C6-C7-O8-C9 155°; C7-O8-C9-F10 179°,0.0
2,H14-O1-B2-O3 0°; O1-B2-O3-H15 180°; O1-B2-C4-C5 64°; C6-C7-O8-C9 95°; C7-O8-C9-F10 -177°,0.7
3,H14-O1-B2-O3 180°; O1-B2-O3-H15 0°; O1-B2-C4-C5 -119°; C6-C7-O8-C9 151°; C7-O8-C9-F10 177°,2.2